Electron affinities of radicals, calculated (gas phase, 298.15 K, machine-learned potential, ±0.5 kcal/mol):

| radical | anion | electron affinity (kcal/mol) |
| --- | --- | --- |
| C#Cc1cc(OC)cc(C(C)(C)[N]O)c1 | C#Cc1cc(OC)cc(C(C)(C)[N-]O)c1 | 19.9 |
| C#Cc1cc(OC)cc(C(C)(C)N[O])c1 | C#Cc1cc(OC)cc(C(C)(C)N[O-])c1 | 22.6 |
| [NH]Nc1ccc2cnccc2c1 | [NH-]Nc1ccc2cnccc2c1 | 28.6 |
| C#CCC1[N]C1N | C#CCC1[N-]C1N | 32.1 |
| N[N]c1ccc2cnccc2c1 | N[N-]c1ccc2cnccc2c1 | 42.7 |
| NCN1CCC(F)[CH]C1=O | NCN1CCC(F)[CH-]C1=O | 50.5 |
| [O]Cc1cccnn1 | [O-]Cc1cccnn1 | 55.9 |
| CCC(=O)C=C[CH]C=O | CCC(=O)C=C[CH-]C=O | 59.3 |
| CSCC(=O)C=C([O])N(C)C | CSCC(=O)C=C([O-])N(C)C | 61.1 |
| [C]#CC1CC1C=Cc1ccc(F)cc1 | [C-]#CC1CC1C=Cc1ccc(F)cc1 | 72.1 |
| [C]#CCC1NC1N | [C-]#CCC1NC1N | 75.2 |
| [C]#Cc1cc(OC)cc(C(C)(C)NO)c1 | [C-]#Cc1cc(OC)cc(C(C)(C)NO)c1 | 76.0 |